Electron affinities of radicals, computed (gas phase, 298.15 K, machine-learned potential, ±0.5 kcal/mol):

radical	anion	electron affinity (kcal/mol)
COC(=O)[C](C)CC(C)C	COC(=O)[C-](C)CC(C)C	32.9
COC(=O)[CH]C(C)CS(C)(=O)=O	COC(=O)[CH-]C(C)CS(C)(=O)=O	51.5
COC(=O)CC(C)[CH]S(C)(=O)=O	COC(=O)CC(C)[CH-]S(C)(=O)=O	49.5
[CH2]S(=O)(=O)CC(C)CC(=O)OC	[CH2-]S(=O)(=O)CC(C)CC(=O)OC	53.7
[CH2]C(=O)OC1CCC(=O)C(OC(C)=O)C1	[CH2-]C(=O)OC1CCC(=O)C(OC(C)=O)C1	50.4
CC(=O)OC1C[CH]C(=O)C(OC(C)=O)C1	CC(=O)OC1C[CH-]C(=O)C(OC(C)=O)C1	47.9
CC(=O)O[C]1CC(OC(C)=O)CCC1=O	CC(=O)O[C-]1CC(OC(C)=O)CCC1=O	45.7
[CH2]C(=O)OC1CC(OC(C)=O)CCC1=O	[CH2-]C(=O)OC1CC(OC(C)=O)CCC1=O	46.1
CC(C)(C)C1=C[N]C(O)=N1	CC(C)(C)c1c[n-]c(O)n1	52.6
CC(C)(C)c1c[nH]c([O])n1	CC(C)(C)c1c[nH]c([O-])n1	47.1
CC(C)C=C[O]	CC(C)C=C[O-]	40.4
C=CC([S])SC#N	C=CC([S-])SC#N	74.4
N#C[CH]C(=S)OCCCl	N#C[CH-]C(=S)OCCCl	75.8